Computed reaction enthalpies from bond strengths (isolated molecules, 298.15 K, bond dissociation enthalpies in kJ/mol, from a machine-learned potential, ±2 kJ/mol)

O=C(CS)OCc1ccc(Cl)cc1 + water, O → O=C(CO)OCc1ccc(Cl)cc1 + hydrogen sulfide, S; broken C-S in O=C(CS)OCc1ccc(Cl)cc1 289.5, O-H in water, O 496.4; formed C-O in O=C(CO)OCc1ccc(Cl)cc1 380.2, S-H in hydrogen sulfide, S 380.5; ΔH 785.9 - 760.7 = 25.2 kJ/mol

CC(=O)C1CC(=O)N(N(C)C)C1 + chloromethane, CCl → CC1CC(=O)N(N(C)C)C1 + acetyl chloride, CC(=O)Cl; broken C-C in CC(=O)C1CC(=O)N(N(C)C)C1 337.1, C-Cl in chloromethane, CCl 349.7; formed C-C in CC1CC(=O)N(N(C)C)C1 368.5, C-Cl in acetyl chloride, CC(=O)Cl 352.4; ΔH 686.8 - 720.9 = -34.1 kJ/mol

c1ccc(-c2nccc(C3CCC3)n2)cc1 + hydrogen peroxide, OO → Oc1ccnc(-c2ccccc2)n1 + hydroxycyclobutane, OC1CCC1; broken C-C in c1ccc(-c2nccc(C3CCC3)n2)cc1 422.3, O-O in hydrogen peroxide, OO 209.5; formed C-O in Oc1ccnc(-c2ccccc2)n1 483.5, C-O in hydroxycyclobutane, OC1CCC1 408.9; ΔH 631.8 - 892.4 = -260.6 kJ/mol

O=C(O)N1CCC(CO)CC1=O + ammonia, N → NC(=O)N1CCC(CO)CC1=O + water, O; broken C-O in O=C(O)N1CCC(CO)CC1=O 474.8, N-H in ammonia, N 448.6; formed C-N in NC(=O)N1CCC(CO)CC1=O 431.9, O-H in water, O 496.4; ΔH 923.4 - 928.3 = -4.9 kJ/mol